# Geometry and vibrations (calculated, isolated molecules, Å, at the energy minimum)

## CSCCCCC(C)(C)C, C9H20S

Frequencies (harmonic, cm-1): 22, 46, 76, 85, 111, 138, 170, 200, 236, 257, 271, 280, 287, 336, 346, 395, 411, 446, 507, 720, 733, 759, 765, 786, 878, 935, 950, 952, 959, 970, 977, 1022, 1030, 1056, 1073, 1096, 1100, 1138, 1216, 1256, 1260, 1293, 1305, 1314, 1332, 1353, 1360, 1375, 1401, 1402, 1406, 1429, 1467, 1478, 1481, 1487, 1491, 1493, 1493, 1495, 1511, 1514, 1515, 1525, 3001, 3020, 3023, 3025, 3029, 3030, 3037, 3038, 3043, 3063, 3080, 3096, 3097, 3097, 3100, 3102, 3107, 3110, 3129, 3144
Zero-point energy: 172.3 kcal/mol
Entropy at 298.15 K (vibrations below 60 cm^-1 counted as 60): 488.5 J/(mol K)
Rotational constants (GHz): 2.849, 0.332, 0.324

30
C9H20S
C -1.244 -4.508 -1.264
S -1.413 -3.380 -2.657
C -1.549 -1.812 -1.774
C -0.267 -1.342 -1.105
C -0.442 0.007 -0.416
C 0.848 0.470 0.249
C 0.805 1.827 0.966
C -0.224 1.812 2.094
C 2.187 2.087 1.562
C 0.471 2.948 -0.015
H -0.315 -4.346 -0.723
H -1.238 -5.515 -1.674
H -2.091 -4.409 -0.587
H -1.863 -1.090 -2.530
H -2.360 -1.892 -1.047
H 0.060 -2.081 -0.370
H 0.523 -1.278 -1.857
H -0.771 0.741 -1.155
H -1.240 -0.073 0.325
H 1.638 0.509 -0.509
H 1.158 -0.290 0.974
H -0.185 2.746 2.656
H -1.239 1.698 1.713
H -0.028 0.993 2.789
H 2.211 3.046 2.081
H 2.950 2.106 0.782
H 2.455 1.308 2.278
H 1.176 2.959 -0.848
H 0.524 3.917 0.483
H -0.534 2.841 -0.423

## O=C([SiH3])CCC(=O)C(F)(F)F, C5H7F3O2Si

Frequencies (harmonic, cm-1): 10, 21, 31, 43, 89, 152, 192, 217, 254, 323, 343, 366, 418, 438, 495, 582, 594, 611, 624, 701, 730, 779, 910, 931, 952, 958, 963, 1002, 1043, 1087, 1184, 1196, 1242, 1262, 1332, 1375, 1418, 1442, 1452, 1704, 1816, 2253, 2276, 2286, 3042, 3060, 3084, 3110
Zero-point energy: 72.0 kcal/mol
Entropy at 298.15 K (vibrations below 60 cm^-1 counted as 60): 470.1 J/(mol K)
Rotational constants (GHz): 2.309, 0.418, 0.414

18
C5H7F3O2Si
O -0.182 -1.703 -0.436
C -0.502 -0.767 -1.146
Si -0.611 -1.062 -3.040
C -0.795 0.596 -0.550
C -0.515 0.642 0.938
C 0.961 0.537 1.217
O 1.828 0.662 0.395
C 1.339 0.288 2.692
F 0.764 1.219 3.467
F 0.890 -0.903 3.090
F 2.643 0.334 2.884
H -1.219 0.107 -3.708
H 0.759 -1.267 -3.535
H -1.432 -2.263 -3.259
H -1.841 0.832 -0.760
H -0.199 1.336 -1.088
H -1.024 -0.166 1.464
H -0.864 1.578 1.377

## O=C(O)c1nc(Cl)nc(Br)c1F, C5HBrClFN2O2

Frequencies (harmonic, cm-1): 56, 72, 131, 138, 166, 197, 252, 304, 382, 385, 416, 425, 509, 633, 644, 675, 703, 746, 751, 821, 834, 913, 1158, 1202, 1234, 1296, 1362, 1403, 1435, 1587, 1602, 1845, 3652
Zero-point energy: 39.9 kcal/mol
Entropy at 298.15 K (vibrations below 60 cm^-1 counted as 60): 436.3 J/(mol K)
Rotational constants (GHz): 0.707, 0.450, 0.275

13
C5HBrClFN2O2
O -1.991 -0.409 -2.088
C -0.822 -0.467 -1.839
O 0.103 -0.845 -2.721
C -0.248 -0.119 -0.486
N 1.081 -0.246 -0.368
C 1.612 0.049 0.802
Cl 3.311 -0.123 0.945
N 0.968 0.465 1.888
C -0.338 0.591 1.775
Br -1.306 1.169 3.263
C -1.015 0.304 0.586
F -2.320 0.442 0.518
H 0.966 -0.812 -2.277